# Computed reaction enthalpies from bond strengths (gas phase, 298.15 K, bond dissociation enthalpies in kcal/mol, from a machine-learned potential, ±0.6 kcal/mol)

C#Cc1cccc(C(=O)OCC(C)(C)C)c1 + S → C#CS + CC(C)(C)COC(=O)c1ccccc1: ΔH 10.2 kcal/mol
  broken: C-C in C#Cc1cccc(C(=O)OCC(C)(C)C)c1 139.7, S-H in S 90.9
  formed: C-S in C#CS 107.5, C-H in CC(C)(C)COC(=O)c1ccccc1 112.9

Cc1cccc(NC(=O)CC(C)(C)C)c1 + S → CC(C)(C)CS + Cc1cccc(NC=O)c1: ΔH 9.2 kcal/mol
  broken: C-C in Cc1cccc(NC(=O)CC(C)(C)C)c1 87.6, S-H in S 90.9
  formed: C-S in CC(C)(C)CS 75.5, C-H in Cc1cccc(NC=O)c1 93.8